# Isomers, calculated (isolated molecules, 298.15 K)

## C10H12O2S (±0.01 eV)

isomer,enthalpy above the lowest of these (eV)
CC(=O)C/C=C\OCc1cccs1,0.000
CC(=O)C/C=C/OCc1cccs1,0.038

## C13H11BrClN3 (±0.012 eV)

isomer,enthalpy above the lowest of these (eV)
Clc1cc2c(cc1Br)[C@H](/C=N/c1ncc[nH]1)CC2,0.000
Clc1cc2c(cc1Br)[C@H](/C=N\c1ncc[nH]1)CC2,0.081

## C14H26N2O4S2 (±0.04 eV)

isomer,enthalpy above the lowest of these (eV)
CN(CS[C@H]1CC[C@@]2(C(=O)O)CCCC[C@@H]2C1)CS(N)(=O)=O,0.000
NS(=O)(=O)[C@H]1CCC[C@H]1S(=O)(=O)NC1C[C@H]2CCCC[C@@H]2C1,0.248
CCO[C@H]1SCS[C@H](O)[C@H]1CC(=O)[C@H]1CNCO[C@@H]1N(C)C,1.842

## C8H7BrO3 (±0.01 eV)

isomer,enthalpy above the lowest of these (eV)
O=C(Br)/C=C/[C@H](O)c1ccco1,0.000
O=C(Br)/C=C\[C@H](O)c1ccco1,0.105

## C11H18O3 (±0.01 eV)

isomer,enthalpy above the lowest of these (eV)
COC(=O)[C@H]1CCC(=O)[C@H](C(C)C)C1,0.000
COC(=O)[C@H]1CCC(=O)[C@@H](C(C)C)C1,0.014

## C12H18ClN2O4P (±0.013 eV)

isomer,enthalpy above the lowest of these (eV)
C=C[C@H]1[C@H](C#CC(=O)OC)O[C@H](O)[C@]1(NN)[P@@](C)CCl,0.000
C=C[C@H]1[C@H](C#CC(=O)OC)O[C@@H](O)[C@@]1(NN)[P@](C)CCl,0.040
C=C[C@H]1[C@H](C#CC(=O)OC)O[C@H](O)[C@@]1(NN)[P@@](C)CCl,0.065
C=C[C@H]1[C@H](C#CC(=O)OC)O[C@H](O)[C@@]1(NN)[P@](C)CCl,0.083

## C7H14N2O2 (±0.009 eV)

isomer,enthalpy above the lowest of these (eV)
CO/C(CCN)=N/CC(C)=O,0.000
CO/C(CCN)=N\CC(C)=O,0.168

## C12H10OS (±0.01 eV)

isomer,enthalpy above the lowest of these (eV)
C=C(/C=C/c1ccco1)c1cccs1,0.000
C=C(/C=C\c1ccco1)c1cccs1,0.160